## Calculated geometry (isolated molecules, Å, at the energy minimum)

41
C15H21N3O2
C 0.1648 -5.6392 -4.0530
C -1.6419 1.9408 3.8282
C 0.6333 -1.3287 -1.2939
C -0.7066 1.1088 0.1477
H -1.1955 1.6657 4.7829
H -0.9545 1.7180 -0.7292
C -1.0308 1.9002 1.4139
H 1.4536 -2.7794 -4.8834
C -0.1132 -4.1243 -2.2071
C -0.0670 3.0823 1.6028
H -0.3411 3.8741 0.8912
H -0.4481 -3.8924 -1.2107
H 1.0320 0.0528 0.8515
H 1.6968 2.0662 2.2249
C -1.3912 3.4229 3.5450
C -1.0520 1.0798 2.6990
H 1.9967 3.6062 1.4496
H -1.3275 0.2127 0.1072
C 1.6287 1.9652 0.0818
C 0.7625 0.7182 0.0308
H -2.0386 2.3036 1.2767
C -0.2906 -5.3825 -2.7681
O 0.2286 -1.9716 -0.3441
H 2.6802 1.6956 -0.0188
H -0.7827 -6.1612 -2.2034
N 1.0319 -0.0179 -1.1956
C 0.5301 -3.1584 -2.9772
H -1.6334 0.1686 2.5581
H 1.0298 0.5281 -2.0417
H -2.7176 1.7745 3.9121
N 0.7800 -4.7171 -4.7996
C 1.3911 2.7021 1.3915
H -2.1829 3.8409 2.9142
O -0.1303 3.6093 2.9275
C 0.9516 -3.5155 -4.2623
N 0.7687 -1.8409 -2.5700
H -0.0393 0.7701 2.9595
H 1.2778 -1.2787 -3.2297
H 0.0355 -6.6130 -4.5052
H 1.3752 2.6111 -0.7672
H -1.3643 4.0030 4.4644
SMILES: O=C(Nc1cccnc1)N[C@H]1CC[C@@H]2OCCC[C@@H]2C1

33
C11H17NO3S
C -1.3911 2.7607 1.0111
H 0.3303 -0.3377 2.5164
C -0.7827 -0.8910 0.1093
H -1.4621 4.7147 2.7046
C -0.1640 0.5279 2.0937
H -1.7409 -1.0636 -0.3858
H -0.5747 4.0089 3.9168
H 2.7470 -2.3072 -1.6812
C -0.7861 0.4182 0.8502
C -0.7652 2.8628 2.2547
H -0.9895 -3.4713 -0.5976
H 0.7169 -3.4778 -0.0714
N -0.7042 4.0894 2.9222
C 2.9733 -1.2670 -1.4642
H -0.6414 -0.8747 -3.5017
H 0.2495 -4.2099 -1.6247
C -0.7459 -0.0119 -2.8484
H -1.8912 1.5046 -0.6375
O 2.0413 -1.7717 0.9577
H -0.6559 0.9050 -3.4221
C 0.3106 -0.9970 -0.9583
C 0.0480 -3.4040 -0.9252
H -1.7261 -0.0396 -2.3704
C -0.1498 1.7300 2.7875
S 1.9550 -0.7197 -0.0970
C -1.3975 1.5553 0.3241
H 0.3446 1.7917 3.7485
O 0.2773 -2.2005 -1.6611
H 2.7685 -0.6333 -2.3238
H -0.6319 -1.7019 0.8204
H -1.8702 3.6311 0.5811
H 4.0040 -1.1525 -1.1387
O 0.3040 0.0321 -1.8891
SMILES: COC(Cc1ccc(N)cc1)(OC)[S@](C)=O

32
C8H12F3N5O4
N 0.9435 1.6681 1.5594
C -0.1926 1.3395 -2.3381
C -2.9405 0.5826 -0.6824
H -0.7103 -2.1373 -1.5744
C -0.0892 1.5930 0.5704
H -2.2290 -0.2743 1.0613
N -1.5099 1.7491 0.9822
F 1.0110 1.8974 -2.2111
C -0.4457 0.2366 -0.1585
H 2.4105 1.1117 0.5511
O 0.4767 -2.5673 2.0037
C 0.1095 -1.1816 0.1658
H 0.1525 2.3528 -0.1643
N 2.5290 -0.7555 0.5438
H -0.4851 -3.2150 -0.1849
O 2.8405 0.4949 -0.0679
H -1.8437 -2.0837 -0.2244
H 1.7205 -2.5187 -0.1537
H 3.4015 -1.2658 0.5125
F -1.0949 2.2762 -2.0552
H 1.6463 -1.1903 -1.3297
F -0.3436 0.9724 -3.5959
C -1.9086 0.4837 0.3498
H 0.7634 1.0792 2.3598
N -3.7651 0.5940 -1.4926
O -0.3937 -0.6402 2.4243
H -1.6128 1.6979 1.9869
O -0.3255 0.2264 -1.5864
C 1.5562 -1.4486 -0.2740
H 1.0613 2.6258 1.8601
C -0.7986 -2.2224 -0.4956
N 0.0663 -1.4807 1.6579
SMILES: C[C@](CNO)([N+](=O)[O-])[C@]1(OC(F)(F)F)[C@H](N)N[C@H]1C#N

32
C8H12F3N5O4
H -0.5851 2.9574 1.6716
H -1.7158 0.7678 2.2561
H -0.1711 2.2028 -2.2768
O 0.8770 -1.3159 -0.9294
C -1.0756 1.0309 1.4120
H 1.2774 1.6412 0.0149
N 1.9831 1.0127 -1.8137
H 1.1611 -1.6391 1.5613
N -0.1329 2.0632 1.8194
N -1.4942 -1.3104 1.0472
H 1.7984 0.3341 -2.5418
F 0.9179 -3.0203 -2.2775
H -1.9831 0.2859 -1.2973
H -1.7010 1.4343 0.6216
N -0.3170 1.6818 -1.4207
F -0.9589 -2.5245 -1.3393
F 0.6415 -3.3847 -0.1890
C -0.9370 0.3515 -1.5846
O -2.5564 -1.0342 0.5043
O -1.2819 -2.3199 1.6897
C -0.7615 -0.2038 -2.9281
C -0.3808 -0.2650 0.9263
H 2.8555 0.7652 -1.3689
H 1.5605 0.0781 1.7224
H 0.9601 1.9824 3.3747
N -0.5828 -0.5785 -4.0078
O 0.0088 1.9841 3.2467
C 0.0946 -0.1981 -0.5450
C 0.9217 1.1104 -0.8625
H 0.4457 -0.6822 2.8645
C 0.7708 -0.6639 1.8285
C 0.3610 -2.5434 -1.1790
SMILES: C[C@](CNO)([N+](=O)[O-])[C@]1(OC(F)(F)F)[C@@H](N)N[C@H]1C#N

32
C8H12F3N5O4
O 0.7380 -1.1389 -0.8941
H -0.2672 1.9615 1.5377
H 2.7331 0.3024 0.3113
C -1.0921 1.7057 0.8777
H -1.8608 1.1734 1.4273
H 2.1080 2.8004 -0.0165
H 1.0031 1.3073 -1.8293
N 1.7222 1.8698 0.0623
H -1.5198 2.6284 0.4915
F -0.5664 -2.4172 -2.1984
C -0.5278 0.9168 -0.3049
H -1.4518 -2.3412 -0.2130
O -1.8650 1.9486 -1.9340
N -0.2620 -2.0312 1.5615
C -1.2168 -1.5861 0.5280
H 2.3221 -0.9837 2.3677
H 0.2831 -0.0219 2.1405
F 1.5057 -2.0870 -2.6494
C -0.1549 -0.5348 0.0480
O 2.8124 1.0354 -0.3263
H -0.6640 -2.2020 2.4740
N -1.6427 0.9017 -1.3550
C -2.4757 -1.0872 1.0816
H 0.2262 2.7230 -1.1165
C 0.6380 1.7390 -0.9012
C 0.4208 -1.5252 -2.1462
C 0.5414 -0.8013 1.4261
F 0.0785 -0.5108 -2.9409
H 2.1910 -1.8585 0.9848
N -3.4570 -0.7748 1.6091
N 1.9626 -0.9752 1.4234
O -2.2620 -0.1365 -1.5266
SMILES: C[C@](CNO)([N+](=O)[O-])[C@@]1(OC(F)(F)F)[C@H](N)N[C@H]1C#N